**Reaction thermochemistry, computed (isolated molecules, 298.15 K, from a machine-learned potential, ±5 kJ/mol)**

reaction: type, ΔH (kJ/mol)
Cc1ccc(OC(O)S(=O)(=O)NC23CCCCC2CCC3)nn1 + chlorine (ClCl) -> Cc1nnc(OC(O)S(=O)(=O)NC23CCCCC2CCC3)cc1Cl + hydrogen chloride (Cl): chlorination of the aromatic ring, -110
Cc1ccc(OC(O)S(=O)(=O)NC23CCCCC2CCC3)nn1 + nitric acid (O[N+](=O)[O-]) -> Cc1nnc(OC(O)S(=O)(=O)NC23CCCCC2CCC3)cc1[N+](=O)[O-] + water (O): nitration of the aromatic ring with nitric acid, -91
Cc1ccc(OC(O)S(=O)(=O)NC23CCCCC2CCC3)nn1 + chlorine (ClCl) -> Cc1cc(Cl)c(OC(O)S(=O)(=O)NC23CCCCC2CCC3)nn1 + hydrogen chloride (Cl): chlorination of the aromatic ring, -109
Cc1ccc(OC(O)S(=O)(=O)NC23CCCCC2CCC3)nn1 + chlorine (ClCl) -> Cc1ccc(OC(O)S(=O)(=O)NC23CCCC2CCC(Cl)C3)nn1 + hydrogen chloride (Cl): chlorination of a saturated carbon, -121
Cc1ccc(OC(O)S(=O)(=O)NC23CCCCC2CCC3)nn1 + chlorine (ClCl) -> Cc1ccc(OC(O)S(=O)(=O)NC23CCCCC2CC(Cl)C3)nn1 + hydrogen chloride (Cl): chlorination of a saturated carbon, -130
Cc1ccc(OC(O)S(=O)(=O)NC23CCCCC2CCC3)nn1 -> Cc1ccc(OC(=O)S(=O)(=O)NC23CCCCC2CCC3)nn1 + hydrogen ([H][H]): loss of hydrogen from the alcohol, 78
Cc1ccc(OC(O)S(=O)(=O)NC23CCCCC2CCC3)nn1 + nitric acid (O[N+](=O)[O-]) -> Cc1cc([N+](=O)[O-])c(OC(O)S(=O)(=O)NC23CCCCC2CCC3)nn1 + water (O): nitration of the aromatic ring with nitric acid, -76